Calculated conformers of O=S(=O)(N[C@@H]1CCOS1)[C@@H]1CS[C@@H]2CCCS[C@@H]2C1 (gas phase, atoms numbered as in the SMILES, hydrogens last, ±0.4 kJ/mol)

conformer: shape, ΔE (kJ/mol)
1: O1-S2-N4-C5 -142°; S2-N4-C5-C6 -135°; O1-S2-C10-C11 -52°, 0.0
2: O1-S2-N4-C5 12°; S2-N4-C5-C6 -80°; O1-S2-C10-C11 -53°, 0.9
3: O1-S2-N4-C5 1°; S2-N4-C5-C6 -77°; O1-S2-C10-C11 -50°, 1.0
4: O1-S2-N4-C5 14°; S2-N4-C5-C6 -76°; O1-S2-C10-C11 -178°, 1.9
5: O1-S2-N4-C5 144°; S2-N4-C5-C6 -75°; O1-S2-C10-C11 49°, 6.3